Calculated bonds broken and formed (isolated molecules, 298.15 K, bond dissociation enthalpies in kcal/mol, from a machine-learned potential, ±0.5 kcal/mol):

CS(=O)C1=NCCO1 + ClCl (chlorine) -> Cl (hydrogen chloride) + CS(=O)C1=NCC(Cl)O1
Broken: H-C in CS(=O)C1=NCCO1 96.0, Cl-Cl in ClCl (chlorine) 57.8
Formed: H-Cl in Cl (hydrogen chloride) 103.0, C-Cl in CS(=O)C1=NCC(Cl)O1 81.6
ΔH = 153.8 - 184.6 = -30.8 kcal/mol